Conformers (computed, gas phase, atoms numbered as in the SMILES, hydrogens last, from a machine-learned potential, ±0.1 kcal/mol)

**O=C[C@H]1C(=O)NC(=O)[C@@H]1C1CCC1**

conformer	shape	relative energy (kcal/mol)
1	O1-C2-C3-C4 -130°; C7-C9-C10-C11 174°	0.00
2	O1-C2-C3-C4 -132°; C7-C9-C10-C11 -173°	0.14
3	O1-C2-C3-C4 -129°; C7-C9-C10-C11 58°	0.34
4	O1-C2-C3-C4 -131°; C7-C9-C10-C11 -173°	1.28
5	O1-C2-C3-C4 -129°; C7-C9-C10-C11 -48°	1.52

**O=C[C@H]1C(=O)NC(=O)[C@@H]1CO**

conformer	shape	relative energy (kcal/mol)
1	O1-C2-C3-C4 -130°; C7-C9-C10-O11 -66°; C9-C10-O11-H18 168°	0.00
2	O1-C2-C3-C4 -127°; C7-C9-C10-O11 65°; C9-C10-O11-H18 -51°; hydrogen bond O11-H···O8 2.12 Å	0.43
3	O1-C2-C3-C4 -118°; C7-C9-C10-O11 -178°; C9-C10-O11-H18 -176°	1.89

18
O=C[C@H]1C(=O)NC(=O)[C@@H]1CO conformer 1, 0.00 kcal/mol
O -0.0769 2.5246 -1.3927
C 0.6325 2.1520 -0.4924
C 0.5954 0.7450 0.0604
C 0.4928 0.7705 1.5800
O 1.1752 1.4046 2.3427
N -0.5420 -0.0726 1.9279
C -1.1818 -0.6739 0.8551
O -2.0686 -1.4810 0.9418
C -0.5706 -0.1113 -0.4195
C -0.1913 -1.2262 -1.3685
O 0.8613 -1.9551 -0.7516
H 1.3625 2.8224 -0.0146
H 1.5584 0.2781 -0.1661
H -0.7888 -0.2622 2.8860
H -1.3210 0.5191 -0.9011
H -1.0647 -1.8583 -1.5343
H 0.1327 -0.8023 -2.3217
H 0.9949 -2.7734 -1.2313

18
O=C[C@H]1C(=O)NC(=O)[C@@H]1CO conformer 2, 0.43 kcal/mol
O -0.2869 2.6424 1.0494
C 0.3058 1.7188 1.5427
C 0.5189 0.3945 0.8325
C 0.0280 -0.7460 1.7185
O 0.3162 -0.9492 2.8683
N -0.8238 -1.5142 0.9473
C -0.9775 -1.0623 -0.3513
O -1.5937 -1.6423 -1.2131
C -0.2169 0.2406 -0.4922
C 0.6838 0.1979 -1.7244
O -0.0550 0.1192 -2.9158
H 0.7312 1.7738 2.5557
H 1.6008 0.2598 0.7300
H -1.2568 -2.3574 1.2897
H -0.9383 1.0502 -0.6194
H 1.3854 -0.6410 -1.6306
H 1.2660 1.1172 -1.7704
H -0.6870 -0.6020 -2.8169

18
O=C[C@H]1C(=O)NC(=O)[C@@H]1CO conformer 3, 1.89 kcal/mol
O 2.0737 -1.0168 -1.5327
C 0.9938 -1.4911 -1.2968
C -0.0634 -0.7947 -0.4563
C -0.3391 -1.6568 0.7709
O -0.7007 -2.8047 0.7868
N -0.0743 -0.8766 1.8789
C 0.3061 0.4264 1.5912
O 0.5343 1.2742 2.4137
C 0.3433 0.5714 0.0807
C -0.5766 1.6959 -0.3543
O -0.5296 1.7330 -1.7698
H 0.7056 -2.4877 -1.6640
H -0.9771 -0.7621 -1.0536
H -0.1736 -1.2195 2.8212
H 1.3636 0.8055 -0.2261
H -0.2335 2.6310 0.0898
H -1.5962 1.5003 -0.0034
H -1.0564 2.4723 -2.0763